# Conformers, calculated (isolated molecules, atoms numbered as in the SMILES, hydrogens last, ±0.4 kJ/mol)

## C=CCCC(=O)OCc1ccc(Cl)cc1

conformer	shape	ΔE (kJ/mol)
1	C1-C2-C3-C4 -1°; C2-C3-C4-C5 -67°; C3-C4-C5-O6 -37°; C4-C5-O7-C8 -176°; C5-O7-C8-C9 87°	0.0
2	C1-C2-C3-C4 -117°; C2-C3-C4-C5 -67°; C3-C4-C5-O6 -18°; C4-C5-O7-C8 176°; C5-O7-C8-C9 -84°	1.4
3	C1-C2-C3-C4 110°; C2-C3-C4-C5 -68°; C3-C4-C5-O6 -40°; C4-C5-O7-C8 177°; C5-O7-C8-C9 -84°	2.1
4	C1-C2-C3-C4 -118°; C2-C3-C4-C5 -177°; C3-C4-C5-O6 8°; C4-C5-O7-C8 -177°; C5-O7-C8-C9 84°	2.3
5	C1-C2-C3-C4 -117°; C2-C3-C4-C5 -179°; C3-C4-C5-O6 -5°; C4-C5-O7-C8 176°; C5-O7-C8-C9 -84°	2.4

## CP(C)(=O)CC(=O)CCO

conformer	shape	ΔE (kJ/mol)
1	C1-P2-C5-C6 178°; P2-C5-C6-O7 -71°; C5-C6-C8-C9 -71°; C6-C8-C9-O10 70°; C8-C9-O10-H23 -96°; hydrogen bond O10-H···O4 1.79 Å	0.0
2	C1-P2-C5-C6 177°; P2-C5-C6-O7 -107°; C5-C6-C8-C9 -122°; C6-C8-C9-O10 57°; C8-C9-O10-H23 45°; hydrogen bond O10-H···O4 1.92 Å	2.6
3	C1-P2-C5-C6 -175°; P2-C5-C6-O7 113°; C5-C6-C8-C9 -50°; C6-C8-C9-O10 64°; C8-C9-O10-H23 36°; hydrogen bond O10-H···O4 1.90 Å	6.4
4	C1-P2-C5-C6 180°; P2-C5-C6-O7 -91°; C5-C6-C8-C9 -173°; C6-C8-C9-O10 -63°; C8-C9-O10-H23 66°; hydrogen bond O10-H···O7 2.17 Å	9.8
5	C1-P2-C5-C6 -172°; P2-C5-C6-O7 98°; C5-C6-C8-C9 -180°; C6-C8-C9-O10 -61°; C8-C9-O10-H23 67°; hydrogen bond O10-H···O7 2.15 Å	13.5

## COC[C@H](CO)COC(C)=O

conformer	shape	ΔE (kJ/mol)
1	C1-O2-C3-C4 -178°; O2-C3-C4-C5 -175°; C3-C4-C5-O6 -61°; C4-C5-O6-H20 -79°; C3-C4-C7-O8 -174°; hydrogen bond O6-H···O11 1.97 Å	0.0
2	C1-O2-C3-C4 178°; O2-C3-C4-C5 59°; C3-C4-C5-O6 -73°; C4-C5-O6-H20 50°; C3-C4-C7-O8 -61°; hydrogen bond O6-H···O2 2.00 Å	5.7
3	C1-O2-C3-C4 -178°; O2-C3-C4-C5 54°; C3-C4-C5-O6 172°; C4-C5-O6-H20 82°; C3-C4-C7-O8 61°; hydrogen bond O6-H···O11 1.97 Å	9.2
4	C1-O2-C3-C4 179°; O2-C3-C4-C5 -58°; C3-C4-C5-O6 74°; C4-C5-O6-H20 -49°; C3-C4-C7-O8 69°; hydrogen bond O6-H···O2 1.98 Å	10.5
5	C1-O2-C3-C4 178°; O2-C3-C4-C5 60°; C3-C4-C5-O6 176°; C4-C5-O6-H20 -51°; C3-C4-C7-O8 -65°	14.3

## C#Cc1cc([C@H](Cc2nnno2)NC)cc(C(F)(F)F)c1

conformer	shape	ΔE (kJ/mol)
1	C4-C5-C6-C7 77°; C5-C6-C7-C8 172°; C6-C7-C8-N9 10°; C5-C6-N13-C14 -67°; C15-C16-C17-F18 163°; hydrogen bond N13-H···N9 2.27 Å	0.0
2	C4-C5-C6-C7 -99°; C5-C6-C7-C8 58°; C6-C7-C8-N9 64°; C5-C6-N13-C14 -69°; C15-C16-C17-F18 154°	2.9
3	C4-C5-C6-C7 68°; C5-C6-C7-C8 -180°; C6-C7-C8-N9 121°; C5-C6-N13-C14 -59°; C15-C16-C17-F18 -176°	5.9
4	C4-C5-C6-C7 -107°; C5-C6-C7-C8 54°; C6-C7-C8-N9 -118°; C5-C6-N13-C14 -60°; C15-C16-C17-F18 -17°	6.6
5	C4-C5-C6-C7 -102°; C5-C6-C7-C8 56°; C6-C7-C8-N9 -116°; C5-C6-N13-C14 -166°; C15-C16-C17-F18 -90°	6.6

## Cc1ccc(C/N=C/C2CC2)cc1

conformer	shape	ΔE (kJ/mol)
1	C4-C5-C6-N7 -56°; C5-C6-N7-C8 -119°; N7-C8-C9-C10 146°	0.0
2	C4-C5-C6-N7 -46°; C5-C6-N7-C8 -121°; N7-C8-C9-C10 30°	0.5
3	C4-C5-C6-N7 150°; C5-C6-N7-C8 -125°; N7-C8-C9-C10 -37°	0.9
4	C4-C5-C6-N7 26°; C5-C6-N7-C8 -120°; N7-C8-C9-C10 -33°	1.0
5	C4-C5-C6-N7 -95°; C5-C6-N7-C8 -115°; N7-C8-C9-C10 -40°	1.2

## Cc1ccc(C/N=C\C2CC2)cc1

conformer	shape	ΔE (kJ/mol)
1	C4-C5-C6-N7 -148°; C5-C6-N7-C8 76°; N7-C8-C9-C10 -147°	0.0
2	C4-C5-C6-N7 133°; C5-C6-N7-C8 -81°; N7-C8-C9-C10 -145°	0.0
3	C4-C5-C6-N7 -134°; C5-C6-N7-C8 82°; N7-C8-C9-C10 -149°	0.1